# Enthalpies of isomers (calculated, isolated molecules, 298.15 K)

## C9H18O3 (±0.5 kcal/mol)

isomer: relative enthalpy (kcal/mol)
- COCCOCOCC1CCC1: 64.7
- CCO[C@@]1(O)CCCC[C@H](O)C1: 15.4
- CCCOC(=O)[C@@H](O)C(C)(C)C: 1.7
- CC(C)COC(=O)[C@@H](O)C(C)C: 0.8
- CC[C@@H](O)C(=O)OCC(C)(C)C: 0.0

## C6H6N4O5 (±0.2 kcal/mol)

- Nc1onc(C(=O)O/C=N/O)c1/C=N\O: 3.1
- Nc1onc(C(=O)O/C=N\O)c1/C=N\O: 1.9
- Nc1onc(C(=O)O/C=N/O)c1/C=N/O: 1.4
- Nc1onc(C(=O)O/C=N\O)c1/C=N/O: 0.0

## C7H7F2NO (±0.2 kcal/mol)

- CC#C[C@@H]1C(=O)N[C@H]1C(F)F: 0.3
- CC#C[C@@H]1C(=O)N[C@@H]1C(F)F: 0.0